## Calculated bond dissociation enthalpies (isolated molecules, 298.15 K, some bonds left out, machine-learned potential, ±2 kJ/mol)

### COC(=O)C(O)C(=O)O

bond	radicals formed	bond dissociation enthalpy (kJ/mol)
C-C	COC(=O)[CH]O + O=[C]O	309.5
C-C	CO[C]=O + O=C(O)[CH]O	312.6
C-H	COC(=O)[C](O)C(=O)O + hydrogen atom, [H]	323.9
C-O	COC(=O)[CH]C(=O)O + hydroxyl radical, [OH]	361.4
C-O	methyl radical, [CH3] + [O]C(=O)C(O)C(=O)O	379.5
C-H	[CH2]OC(=O)C(O)C(=O)O + hydrogen atom, [H]	421.2
C-O	methoxy radical, C[O] + O=[C]C(O)C(=O)O	423.6
C-O	COC(=O)C(O)[C]=O + hydroxyl radical, [OH]	457.6
O-H	COC(=O)C(O)C([O])=O + hydrogen atom, [H]	466.4
O-H	COC(=O)C([O])C(=O)O + hydrogen atom, [H]	471.2

### SN1CCN(C2CC2)CC1

bond	radicals formed	bond dissociation enthalpy (kJ/mol)
N-S	sulfanyl radical, [SH] + C1CN(C2CC2)CC[N]1	265.5
S-H	[S]N1CCN(C2CC2)CC1 + hydrogen atom, [H]	295.9
C-N	SN1CC[N]CC1 + [CH]1CC1	387.3
C-H	SN1C[CH]N(C2CC2)CC1 + hydrogen atom, [H]	391.6
C-H	SN1[CH]CN(C2CC2)CC1 + hydrogen atom, [H]	396.9
C-H	SN1CCN([C]2CC2)CC1 + hydrogen atom, [H]	418.1
C-H	SN1CCN(C2[CH]C2)CC1 + hydrogen atom, [H]	458.3

### O=[N+]([O-])C1CNCCCC(C=NO)C1

bond	radicals formed	bond dissociation enthalpy (kJ/mol)
N-O	[N]=CC1CCCNCC([N+](=O)[O-])C1 + hydroxyl radical, [OH]	254.7
C-H	O=[N+]([O-])C1CNCCC[C](C=NO)C1 + hydrogen atom, [H]	337.4
O-H	[O]N=CC1CCCNCC([N+](=O)[O-])C1 + hydrogen atom, [H]	354.6
C-H	O=[N+]([O-])C1CN[CH]CCC(C=NO)C1 + hydrogen atom, [H]	378.0
C-H	O=[N+]([O-])[C]1CNCCCC(C=NO)C1 + hydrogen atom, [H]	383.9
C-H	O=[N+]([O-])C1[CH]NCCCC(C=NO)C1 + hydrogen atom, [H]	384.0
C-C	O=[N+]([O-])C1C[CH]CCCNC1 + [CH]=NO	386.7
N-H	O=[N+]([O-])C1C[N]CCCC(C=NO)C1 + hydrogen atom, [H]	396.7
C-H	O=[N+]([O-])C1CNCC[CH]C(C=NO)C1 + hydrogen atom, [H]	402.4
C-H	O=[N+]([O-])C1CNC[CH]CC(C=NO)C1 + hydrogen atom, [H]	405.7
C-H	O=[N+]([O-])C1[CH]C(C=NO)CCCNC1 + hydrogen atom, [H]	406.6
C-H	O=[N+]([O-])C1CNCCCC([C]=NO)C1 + hydrogen atom, [H]	438.4